Enthalpies of isomers of C10H15N (calculated, isolated molecules, 298.15 K, from a machine-learned potential, ±0.2 kcal/mol)

isomer: ΔH relative to the lowest isomer listed (kcal/mol)
- N/C=C/C=C\C=C/C1CCC1: 2.1
- N/C=C/C=C/C=C\C1CCC1: 0.9
- N/C=C/C=C\C=C\C1CCC1: 0.8
- N/C=C/C=C/C=C/C1CCC1: 0.0